Effects of one substituent, calculated (gas phase, 298.15 K, ±0.02 eV)

Bond dissociation enthalpy:

substituent	molecule	product	bond dissociation enthalpy (eV)
dimethylamino	CSCNS(=O)(=O)CN(C)C	CSC[NH] + CN(C)C[S](=O)=O	2.859
amino	CSCNS(=O)(=O)CN	CSC[NH] + NC[S](=O)=O	3.140
methoxy	COCS(=O)(=O)NCSC	COC[S](=O)=O + CSC[NH]	3.179
tert-butyl	CSCNS(=O)(=O)CC(C)(C)C	CSC[NH] + CC(C)(C)C[S](=O)=O	3.184
isopropyl	CSCNS(=O)(=O)CC(C)C	CSC[NH] + CC(C)C[S](=O)=O	3.187
ethyl	CCCS(=O)(=O)NCSC	CCC[S](=O)=O + CSC[NH]	3.187
hydroxymethyl	CSCNS(=O)(=O)CCO	CSC[NH] + O=[S](=O)CCO	3.211
benzyl	CSCNS(=O)(=O)CCc1ccccc1	CSC[NH] + O=[S](=O)CCc1ccccc1	3.212
cyclopropyl	CSCNS(=O)(=O)CC1CC1	CSC[NH] + O=[S](=O)CC1CC1	3.213
hydroxy	CSCNS(=O)(=O)CO	CSC[NH] + O=[S](=O)CO	3.220
aminomethyl	CSCNS(=O)(=O)CCN	CSC[NH] + NCC[S](=O)=O	3.226
acetoxy	CSCNS(=O)(=O)COC(C)=O	CSC[NH] + CC(=O)OC[S](=O)=O	3.232
methyl	CCS(=O)(=O)NCSC	CC[S](=O)=O + CSC[NH]	3.241
acetamido	CSCNS(=O)(=O)CNC(C)=O	CSC[NH] + CC(=O)NC[S](=O)=O	3.243
H	CSCNS(C)(=O)=O	CSC[NH] + C[S](=O)=O	3.246
methylthio	CSCNS(=O)(=O)CSC	CSC[NH] + CSC[S](=O)=O	3.256
vinyl	C=CCS(=O)(=O)NCSC	C=CC[S](=O)=O + CSC[NH]	3.260
mercapto	CSCNS(=O)(=O)CS	CSC[NH] + O=[S](=O)CS	3.292
ethynyl	C#CCS(=O)(=O)NCSC	C#CC[S](=O)=O + CSC[NH]	3.293
phenyl	CSCNS(=O)(=O)Cc1ccccc1	CSC[NH] + O=[S](=O)Cc1ccccc1	3.295
formyl	CSCNS(=O)(=O)CC=O	CSC[NH] + O=CC[S](=O)=O	3.302
fluoro	CSCNS(=O)(=O)CF	CSC[NH] + O=[S](=O)CF	3.303
carbamoyl	CSCNS(=O)(=O)CC(N)=O	CSC[NH] + NC(=O)C[S](=O)=O	3.310
chloro	CSCNS(=O)(=O)CCl	CSC[NH] + O=[S](=O)CCl	3.311
trifluoromethyl	CSCNS(=O)(=O)CC(F)(F)F	CSC[NH] + O=[S](=O)CC(F)(F)F	3.320
acetyl	CSCNS(=O)(=O)CC(C)=O	CSC[NH] + CC(=O)C[S](=O)=O	3.331
methoxycarbonyl	COC(=O)CS(=O)(=O)NCSC	COC(=O)C[S](=O)=O + CSC[NH]	3.335
bromo	CSCNS(=O)(=O)CBr	CSC[NH] + O=[S](=O)CBr	3.342
carboxy	CSCNS(=O)(=O)CC(=O)O	CSC[NH] + O=C(O)C[S](=O)=O	3.411
methylsulfonyl	CSCNS(=O)(=O)CS(C)(=O)=O	CSC[NH] + CS(=O)(=O)C[S](=O)=O	3.423
cyano	CSCNS(=O)(=O)CC#N	CSC[NH] + N#CC[S](=O)=O	3.428
nitro	CSCNS(=O)(=O)C[N+](=O)[O-]	CSC[NH] + O=[N+]([O-])C[S](=O)=O	3.453

substituent	molecule	product	bond dissociation enthalpy (eV)
vinyl	C=CCNC(=O)NCSC	[CH2]C=C + CSCNC([NH])=O	3.302
ethynyl	C#CCNC(=O)NCSC	C#C[CH2] + CSCNC([NH])=O	3.364
phenyl	CSCNC(=O)NCc1ccccc1	CSCNC([NH])=O + [CH2]c1ccccc1	3.435
cyano	CSCNC(=O)NCC#N	CSCNC([NH])=O + [CH2]C#N	3.501
formyl	CSCNC(=O)NCC=O	CSCNC([NH])=O + [CH2]C=O	3.633
methylthio	CSCNC(=O)NCSC	[CH2]SC + CSCNC([NH])=O	3.653
mercapto	CSCNC(=O)NCS	CSCNC([NH])=O + [CH2]S	3.738
dimethylamino	CSCNC(=O)NCN(C)C	CSCNC([NH])=O + [CH2]N(C)C	3.770
acetyl	CSCNC(=O)NCC(C)=O	CSCNC([NH])=O + [CH2]C(C)=O	3.772
carboxy	CSCNC(=O)NCC(=O)O	CSCNC([NH])=O + [CH2]C(=O)O	3.795
methoxycarbonyl	COC(=O)CNC(=O)NCSC	[CH2]C(=O)OC + CSCNC([NH])=O	3.811
amino	CSCNC(=O)NCN	CSCNC([NH])=O + [CH2]N	3.816
cyclopropyl	CSCNC(=O)NCC1CC1	CSCNC([NH])=O + [CH2]C1CC1	3.837
carbamoyl	CSCNC(=O)NCC(N)=O	CSCNC([NH])=O + [CH2]C(N)=O	3.884
H	CNC(=O)NCSC	[CH3] + CSCNC([NH])=O	3.892
acetamido	CSCNC(=O)NCNC(C)=O	CSCNC([NH])=O + [CH2]NC(C)=O	3.914
chloro	CSCNC(=O)NCCl	CSCNC([NH])=O + [CH2]Cl	3.923
methyl	CCNC(=O)NCSC	[CH2]C + CSCNC([NH])=O	3.943
ethyl	CCCNC(=O)NCSC	[CH2]CC + CSCNC([NH])=O	3.948
isopropyl	CSCNC(=O)NCC(C)C	CSCNC([NH])=O + [CH2]C(C)C	3.986
bromo	CSCNC(=O)NCBr	CSCNC([NH])=O + [CH2]Br	3.999
methoxy	COCNC(=O)NCSC	[CH2]OC + CSCNC([NH])=O	4.012
tert-butyl	CSCNC(=O)NCC(C)(C)C	CSCNC([NH])=O + [CH2]C(C)(C)C	4.012
trifluoromethyl	CSCNC(=O)NCC(F)(F)F	CSCNC([NH])=O + [CH2]C(F)(F)F	4.013
benzyl	CSCNC(=O)NCCc1ccccc1	CSCNC([NH])=O + [CH2]Cc1ccccc1	4.044
aminomethyl	CSCNC(=O)NCCN	CSCNC([NH])=O + [CH2]CN	4.050
hydroxymethyl	CSCNC(=O)NCCO	CSCNC([NH])=O + [CH2]CO	4.057
nitro	CSCNC(=O)NC[N+](=O)[O-]	CSCNC([NH])=O + [CH2][N+](=O)[O-]	4.070
hydroxy	CSCNC(=O)NCO	CSCNC([NH])=O + [CH2]O	4.092
acetoxy	CSCNC(=O)NCOC(C)=O	CSCNC([NH])=O + [CH2]OC(C)=O	4.134
methylsulfonyl	CSCNC(=O)NCS(C)(=O)=O	CSCNC([NH])=O + [CH2]S(C)(=O)=O	4.139
fluoro	CSCNC(=O)NCF	CSCNC([NH])=O + [CH2]F	4.209

Hydrolysis of the C(=O)-O bond with O:

substituent	molecule	product	reaction enthalpy (eV)
acetamido	CC(=O)COC(=O)C(O)NC(C)=O	CC(=O)CO + CC(=O)NC(O)C(=O)O	-0.141
carbamoyl	CC(=O)COC(=O)C(O)C(N)=O	CC(=O)CO + NC(=O)C(O)C(=O)O	-0.084
carboxy	CC(=O)COC(=O)C(O)C(=O)O	CC(=O)CO + O=C(O)C(O)C(=O)O	-0.064
dimethylamino	CC(=O)COC(=O)C(O)N(C)C	CC(=O)CO + CN(C)C(O)C(=O)O	-0.038
amino	CC(=O)COC(=O)C(N)O	CC(=O)CO + NC(O)C(=O)O	-0.020
formyl	CC(=O)COC(=O)C(O)C=O	CC(=O)CO + O=CC(O)C(=O)O	-0.011
acetyl	CC(=O)COC(=O)C(O)C(C)=O	CC(=O)C(O)C(=O)O + CC(=O)CO	-0.002
aminomethyl	CC(=O)COC(=O)C(O)CN	CC(=O)CO + NCC(O)C(=O)O	0.028
H	CC(=O)COC(=O)CO	CC(=O)CO + O=C(O)CO	0.034
tert-butyl	CC(=O)COC(=O)C(O)C(C)(C)C	CC(=O)CO + CC(C)(C)C(O)C(=O)O	0.036
vinyl	C=CC(O)C(=O)OCC(C)=O	C=CC(O)C(=O)O + CC(=O)CO	0.040
cyclopropyl	CC(=O)COC(=O)C(O)C1CC1	CC(=O)CO + O=C(O)C(O)C1CC1	0.042
ethynyl	C#CC(O)C(=O)OCC(C)=O	C#CC(O)C(=O)O + CC(=O)CO	0.045
ethyl	CCC(O)C(=O)OCC(C)=O	CC(=O)CO + CCC(O)C(=O)O	0.045
methoxy	COC(O)C(=O)OCC(C)=O	CC(=O)CO + COC(O)C(=O)O	0.050
methylthio	CSC(O)C(=O)OCC(C)=O	CC(=O)CO + CSC(O)C(=O)O	0.050
methyl	CC(=O)COC(=O)C(C)O	CC(=O)CO + CC(O)C(=O)O	0.052
fluoro	CC(=O)COC(=O)C(O)F	CC(=O)CO + O=C(O)C(O)F	0.052
benzyl	CC(=O)COC(=O)C(O)Cc1ccccc1	CC(=O)CO + O=C(O)C(O)Cc1ccccc1	0.055
chloro	CC(=O)COC(=O)C(O)Cl	CC(=O)CO + O=C(O)C(O)Cl	0.056
bromo	CC(=O)COC(=O)C(O)Br	CC(=O)CO + O=C(O)C(O)Br	0.058
mercapto	CC(=O)COC(=O)C(O)S	CC(=O)CO + O=C(O)C(O)S	0.059
isopropyl	CC(=O)COC(=O)C(O)C(C)C	CC(=O)CO + CC(C)C(O)C(=O)O	0.060
methylsulfonyl	CC(=O)COC(=O)C(O)S(C)(=O)=O	CC(=O)CO + CS(=O)(=O)C(O)C(=O)O	0.064
trifluoromethyl	CC(=O)COC(=O)C(O)C(F)(F)F	CC(=O)CO + O=C(O)C(O)C(F)(F)F	0.064
hydroxymethyl	CC(=O)COC(=O)C(O)CO	CC(=O)CO + O=C(O)C(O)CO	0.064
hydroxy	CC(=O)COC(=O)C(O)O	CC(=O)CO + O=C(O)C(O)O	0.075
cyano	CC(=O)COC(=O)C(O)C#N	CC(=O)CO + N#CC(O)C(=O)O	0.078
nitro	CC(=O)COC(=O)C(O)[N+](=O)[O-]	CC(=O)CO + O=C(O)C(O)[N+](=O)[O-]	0.078
phenyl	CC(=O)COC(=O)C(O)c1ccccc1	CC(=O)CO + O=C(O)C(O)c1ccccc1	0.084